Conformers of N#C[C@H]1CC[C@H]2[C@H](C[C@@H](N)CCC[C@]2(Cl)/C=N/c2cnoc2)C1, computed (isolated molecules, atoms numbered as in the SMILES, hydrogens last, ±0.4 kJ/mol)

{"conformer": "1", "shape": "C8-C9-N10-H34 -54°; C13-C14-C16-N17 -141°; C16-N17-C18-C19 -144°; C2 on C3 equatorial; C14 on C6 equatorial; C8 on C7 axial", "energy_above_the_lowest_kj_per_mol": 0.0}
{"conformer": "2", "shape": "C8-C9-N10-H34 56°; C13-C14-C16-N17 -142°; C16-N17-C18-C19 145°; C2 on C3 equatorial; C14 on C6 equatorial; C8 on C7 axial", "energy_above_the_lowest_kj_per_mol": 5.9}
{"conformer": "3", "shape": "C8-C9-N10-H34 -58°; C13-C14-C16-N17 15°; C16-N17-C18-C19 142°; C2 on C3 equatorial; C14 on C6 equatorial; C8 on C7 axial", "energy_above_the_lowest_kj_per_mol": 9.7}
{"conformer": "4", "shape": "C8-C9-N10-H34 -178°; C13-C14-C16-N17 18°; C16-N17-C18-C19 -9°; C2 on C3 equatorial; C14 on C6 equatorial; C8 on C7 axial", "energy_above_the_lowest_kj_per_mol": 10.1}
{"conformer": "5", "shape": "C8-C9-N10-H34 -177°; C13-C14-C16-N17 18°; C16-N17-C18-C19 144°; C2 on C3 equatorial; C14 on C6 equatorial; C8 on C7 axial", "energy_above_the_lowest_kj_per_mol": 12.6}